Geometry, calculated (isolated molecules, Å, at the energy minimum)

Cc1c[nH]c([C@H](C)CC(=O)Oc2ncsn2)c1/C=C\NO, C13H16N4O3S:

Rotational constants (GHz): 0.557, 0.116, 0.113

37
Cc1c[nH]c([C@H](C)CC(=O)Oc2ncsn2)c1/C=C\NO C13H16N4O3S
H -1.2477 2.3832 1.0249
H 1.3218 -3.9318 -2.5790
H -1.4021 0.6432 1.0672
H -1.2595 0.2775 -3.4289
C 0.3080 1.3926 2.0146
O -0.2889 1.7702 3.1883
N 1.3213 2.8823 4.4780
H 1.8166 2.3208 -0.2054
C -1.2929 -0.5641 -2.7479
C 0.5818 -3.1724 -2.8274
C 0.6886 -2.0115 -1.8911
S 1.5700 1.1931 6.3228
C -0.6903 1.4541 0.8961
H 0.5046 3.4521 -0.5421
C 1.6461 -1.8251 -0.9239
C -2.3980 -1.3210 -2.7631
H -0.9758 1.5578 -1.1769
O -3.8645 -2.5046 -1.4205
H 1.1887 2.4744 -1.8451
C 1.9674 2.6839 5.5971
C 0.9131 2.4719 -0.7923
H -4.2095 -3.3558 -1.6985
O 1.4604 1.0618 1.9707
N -2.5529 -2.4918 -2.0051
C 0.3678 0.0132 -0.9142
C -0.1190 1.3739 -0.5252
H -3.2341 -1.1086 -3.4133
H -0.4052 -3.6330 -2.7951
C -0.1337 -0.8372 -1.8847
N 1.4493 -0.5983 -0.3474
H 0.7559 -2.8585 -3.8572
H -1.9031 -2.4848 -1.2244
C 0.5360 1.7930 4.2755
H 1.9394 -0.2237 0.4471
H 2.6690 3.3874 6.0165
N 0.5181 0.8003 5.1225
H 2.4536 -2.4644 -0.6126

Cc1c[nH]c([C@H](Cc2ccccc2)C(C)C)c1C, C17H23N:

Rotational constants (GHz): 0.499, 0.372, 0.253

41
Cc1c[nH]c([C@H](Cc2ccccc2)C(C)C)c1C C17H23N
H 0.2044 1.7099 -0.8511
H -2.0669 2.6434 -1.4440
C -2.1140 -3.5773 -0.4661
C 4.2289 -1.0506 -0.7338
C -1.3851 2.0613 0.5228
H -0.3932 3.9378 0.0974
H 1.2581 2.0557 1.3667
H -3.3058 2.7556 -0.1945
C -0.2134 1.1958 0.0254
N -0.2897 -0.6292 -1.6677
H 0.5567 0.5455 1.9373
C -0.6533 -0.1628 -0.4318
H -1.9621 -4.2560 -1.3036
C -0.7384 -1.9113 -1.8420
H 4.8950 0.8845 -1.3847
H -2.8349 1.1755 -0.8350
H -1.7903 4.0851 1.1609
C 2.1043 0.3218 0.4757
H 5.0482 -1.5808 -1.1987
C -2.0032 -1.1376 1.5475
H 1.4409 -1.6147 1.1128
H -2.0410 -2.1409 1.9720
H -0.2751 3.4571 1.7920
H -0.5431 -2.4577 -2.7482
C 2.2045 -1.0661 0.5768
H 3.0226 2.0893 -0.3209
C 3.2578 -1.7478 -0.0225
C -1.4247 -2.2744 -0.7101
H 0.3239 -0.1407 -2.2925
H -3.1890 -3.4447 -0.3349
C -1.3683 -1.1662 0.1918
H 3.3180 -2.8238 0.0636
C 0.9313 1.0646 1.0528
C -0.9289 3.4614 0.9221
H -1.4518 -0.5089 2.2452
C -2.4652 2.1591 -0.5491
C 4.1410 0.3333 -0.8398
H -3.0295 -0.7639 1.5121
C 3.0855 1.0108 -0.2384
H -1.7369 -4.0686 0.4322
H -1.8171 1.5765 1.4023

Cc1c[nH]c(C)c1Sc1nnco1, C8H9N3OS:

Rotational constants (GHz): 1.258, 0.508, 0.444

22
Cc1c[nH]c(C)c1Sc1nnco1 C8H9N3OS
N -1.9993 -1.4122 2.6121
H 1.5136 -1.8943 -2.9463
S 1.3707 -0.1997 1.1327
N -1.2943 -0.7772 1.5716
C -0.6267 2.4120 0.4252
H 1.2121 -2.4266 -1.2913
C 0.8360 -0.3500 -1.6406
C -0.0987 1.4378 -0.5627
H -1.5945 2.0840 0.8062
O 0.1516 -1.4309 3.1187
C 0.1373 0.4009 -2.5463
C -1.1162 -1.7631 3.4727
C 0.6851 0.3158 -0.3831
H -0.7381 3.4023 -0.0149
H 2.6523 -1.4919 -1.6611
H -1.0060 2.1694 -2.3039
C 1.5952 -1.6074 -1.8998
N -0.4230 1.4709 -1.8826
C -0.0509 -0.8230 1.9198
H -1.2616 -2.2695 4.4086
H 0.0558 2.4858 1.2696
H -0.0004 0.2669 -3.6044

Cc1c[nH]c(/N=N/c2nnn[nH]2)c1N(C)CCl, C8H11ClN8:

Rotational constants (GHz): 0.747, 0.275, 0.206

28
Cc1c[nH]c(/N=N/c2nnn[nH]2)c1N(C)CCl C8H11ClN8
C 1.5153 0.5856 -2.3750
N -2.0797 -3.1819 3.1967
N -1.6538 1.2197 0.9154
N -1.6421 -4.4670 3.2099
C -1.3927 -2.5907 2.2458
C -1.4511 2.3730 0.2386
H 0.0264 3.2684 -2.4455
N -0.7371 -4.6629 2.3052
H 1.3029 1.6043 -2.6729
C 0.1705 0.9415 -0.3662
H 0.0770 -3.3632 0.9150
H -0.1867 4.3204 -1.0558
H 0.8685 -0.0958 -2.9316
C 0.2386 3.3730 -1.3812
Cl 1.2541 -2.3282 -1.0933
H 1.7759 -0.8090 0.6582
C -0.3339 2.2568 -0.5674
N -0.5622 -3.4873 1.6876
H 1.3197 3.4338 -1.2574
H 2.5516 0.3606 -2.6187
N -1.5282 -1.2599 1.8667
N -0.6028 -0.9417 1.0467
C 1.9215 -0.7367 -0.4111
N 1.3317 0.4226 -0.9378
C -0.6790 0.3203 0.5653
H -2.0921 3.2264 0.3796
H 2.9674 -0.7852 -0.6921
H -2.3799 1.0032 1.5754

Cc1c[nH]c(N[C@H](N)/N=N/[C@H]2[C@H](Br)[C@@H](C(=O)O)O[C@]2(O)NO)n1, C10H16BrN7O5:

Rotational constants (GHz): 0.324, 0.131, 0.118

39
Cc1c[nH]c(N[C@H](N)/N=N/[C@H]2[C@H](Br)[C@@H](C(=O)O)O[C@]2(O)NO)n1 C10H16BrN7O5
O -2.3103 2.0981 -1.2682
C 2.4072 -3.9112 0.9965
C -0.3368 4.4486 -0.4365
H -0.3506 3.9097 1.6299
H -1.3057 -0.6406 -3.1270
H -4.1364 1.9139 2.3127
H 1.8936 -0.8106 0.5812
H -3.8641 0.7587 0.0100
N -1.0986 -0.0883 -0.2460
C -2.3243 2.0078 0.1199
H -0.8882 -2.1092 -1.3510
H 0.2999 -0.4082 -3.4004
C 1.6707 -2.5924 -0.5229
N 1.9171 -3.8592 -0.2977
O -1.0874 4.7867 -1.3099
H 1.9741 -5.9031 1.6184
H 1.2453 -2.7839 -2.4372
C -1.1415 1.1298 0.5504
N 1.9621 -1.8133 0.5459
O 0.9323 4.8696 -0.3284
N 1.2182 -2.0586 -1.7333
C -0.6634 3.4749 0.6831
H -2.5922 2.9935 -1.4932
H -1.3182 0.8355 1.5848
N -0.3926 -1.0723 -3.0757
C 2.4308 -2.6580 1.5358
C -0.0954 -1.4571 -1.7302
N -3.6462 1.6084 0.5196
Br 1.4510 1.7380 1.6744
N -0.0343 -0.2573 -0.8536
O -3.6274 1.2184 1.8907
H 3.1359 -5.0522 2.6429
H 2.7197 -2.2962 2.5054
H 3.6225 -5.6621 1.0568
C 2.8083 -5.2028 1.6160
O -2.0564 3.2396 0.7332
C 0.0125 2.1080 0.4319
H 0.4659 2.0414 -0.5515
H 1.1029 5.4558 -1.0768

Cc1c[nH]c(N[C@H](N)/N=N/[C@@H]2[C@@H](Br)[C@H](C(=O)O)O[C@@]2(O)NO)n1, C10H16BrN7O5:

Rotational constants (GHz): 0.344, 0.146, 0.141

39
Cc1c[nH]c(N[C@H](N)/N=N/[C@@H]2[C@@H](Br)[C@H](C(=O)O)O[C@@]2(O)NO)n1 C10H16BrN7O5
C -2.2527 1.0066 2.9823
H -2.4505 -2.2149 2.6908
O 1.8580 -1.5046 -4.4805
C -0.5860 -1.6070 -1.8131
H -1.8624 -1.9670 4.3388
H -1.3646 -2.2087 -2.2727
C 1.1478 2.1954 0.6167
H 1.8730 -1.5374 -0.3470
H -3.2257 1.4042 3.2012
N -0.4307 -0.2543 2.6282
H -1.1649 0.5017 -1.7528
H 2.3232 -0.8981 -5.0610
O 0.6653 -2.1601 -2.1478
H 1.2095 0.6283 -3.3200
H -1.2551 2.7523 2.1743
Br -1.3311 -0.0888 -4.1405
C 1.6758 -1.1686 -2.1910
O 0.1887 -1.6807 0.4699
H 1.7434 0.6968 1.8731
H 2.9801 -2.3365 -3.1072
H 2.2060 2.3349 0.3851
H 0.9038 4.0683 1.3195
C -0.1707 0.9913 2.2861
C -1.7466 -0.2511 3.0780
N 0.3850 3.4193 0.7408
N 1.3816 1.1109 -1.3309
C -2.4091 -1.5059 3.5172
O 2.4647 -1.2436 -1.0552
N 0.5410 1.3892 -0.4655
C -0.5702 -0.1750 -2.3536
N -1.2267 1.7976 2.4897
O -2.0052 -1.3732 0.0844
H 0.2752 3.8449 -0.1711
H -3.4262 -1.3052 3.8468
N 2.5995 -1.4085 -3.2666
C 0.9120 0.1876 -2.3734
C -0.8843 -1.5567 -0.3136
N 1.0718 1.4510 1.8513
H -0.0429 -1.3342 1.3892